**Bond lengths and angles, computed (gas phase, atoms numbered as in the SMILES, hydrogens last)**

**CC(=O)Nc1cc2cccc(Br)c2[nH]1**

bond: length (Å)
- C1-C2: 1.506
- C2=O3: 1.219
- C2-N4: 1.367
- N4-C5: 1.392
- C5:C6: 1.371
- C6:C7: 1.432
- C7:C8: 1.401
- C8:C9: 1.384
- C9:C10: 1.405
- C10:C11: 1.381
- C11-Br12: 1.885
- C11:C13: 1.389
- C13:N14: 1.370
- N14:C5: 1.367
- C13:C7: 1.413
- C1-H15: 1.088
- C1-H16: 1.089
- C1-H17: 1.086
- N4-H18: 1.004
- C6-H19: 1.076
- C8-H20: 1.081
- C9-H21: 1.081
- C10-H22: 1.080
- N14-H23: 1.008

angle: value (degrees)
- C1-C2-O3: 122.2
- C1-C2-N4: 115.1
- O3-C2-N4: 122.8
- C2-N4-C5: 126.0
- N4-C5-C6: 128.0
- N4-C5-N14: 121.1
- C6-C5-N14: 110.9
- C5-C6-C7: 106.1
- C6-C7-C8: 134.3
- C6-C7-C13: 106.6
- C8-C7-C13: 119.0
- C7-C8-C9: 118.9
- C8-C9-C10: 121.7
- C9-C10-C11: 119.8

**C=C(/C=C\F)c1ccc(F)cc1**

bond: length (Å)
- C1=C2: 1.343
- C2-C3: 1.470
- C3=C4: 1.331
- C4-F5: 1.340
- C2-C6: 1.483
- C6:C7: 1.397
- C7:C8: 1.390
- C8:C9: 1.382
- C9-F10: 1.343
- C9:C11: 1.383
- C11:C12: 1.389
- C12:C6: 1.397
- C1-H13: 1.080
- C1-H14: 1.078
- C3-H15: 1.082
- C4-H16: 1.079
- C7-H17: 1.081
- C8-H18: 1.080
- C11-H19: 1.080
- C12-H20: 1.081

angle: value (degrees)
- C1-C2-C3: 123.0
- C1-C2-C6: 120.9
- C3-C2-C6: 116.0
- C2-C3-C4: 128.1
- C3-C4-F5: 123.2
- C2-C6-C7: 120.6
- C2-C6-C12: 121.0
- C7-C6-C12: 118.4
- C6-C7-C8: 121.2
- C7-C8-C9: 118.5
- C8-C9-F10: 118.9
- C8-C9-C11: 122.2
- F10-C9-C11: 118.9
- C9-C11-C12: 118.5

**CC(C)COC(=O)NCc1ccccc1**

bond: length (Å)
- C1-C2: 1.523
- C2-C3: 1.522
- C2-C4: 1.517
- C4-O5: 1.436
- O5-C6: 1.349
- C6=O7: 1.211
- C6-N8: 1.358
- N8-C9: 1.452
- C9-C10: 1.508
- C10:C11: 1.392
- C11:C12: 1.392
- C12:C13: 1.389
- C13:C14: 1.392
- C14:C15: 1.389
- C15:C10: 1.397
- C1-H16: 1.092
- C1-H17: 1.090
- C1-H18: 1.089
- C2-H19: 1.092
- C3-H20: 1.092
- C3-H21: 1.089
- C3-H22: 1.090
- C4-H23: 1.088
- C4-H24: 1.090
- N8-H25: 1.005
- C9-H26: 1.087
- C9-H27: 1.089
- C11-H28: 1.083
- C12-H29: 1.081
- C13-H30: 1.081
- C14-H31: 1.081
- C15-H32: 1.082

angle: value (degrees)
- C1-C2-C3: 111.3
- C1-C2-C4: 108.8
- C3-C2-C4: 111.3
- C2-C4-O5: 112.2
- C4-O5-C6: 115.0
- O5-C6-O7: 124.7
- O5-C6-N8: 110.0
- O7-C6-N8: 125.3
- C6-N8-C9: 120.4
- N8-C9-C10: 113.2
- C9-C10-C11: 120.7
- C9-C10-C15: 120.1
- C11-C10-C15: 119.1
- C10-C11-C12: 120.6

**NC(=O)Nc1nnc(/N=C(/c2nnns2)[N+](=O)[O-])nc1F**

bond: length (Å)
- N1-C2: 1.344
- C2=O3: 1.210
- C2-N4: 1.416
- N4-C5: 1.362
- C5:N6: 1.322
- N6:N7: 1.340
- N7:C8: 1.313
- C8-N9: 1.400
- N9=C10: 1.261
- C10-C11: 1.460
- C11:N12: 1.309
- N12:N13: 1.352
- N13:N14: 1.282
- N14:S15: 1.671
- C10-N16: 1.494
- N16=O17: 1.218
- N16-O18: 1.212
- C8:N19: 1.354
- N19:C20: 1.281
- C20-F21: 1.320
- C20:C5: 1.421
- S15:C11: 1.694
- N1-H22: 1.002
- N1-H23: 1.008
- N4-H24: 1.007

angle: value (degrees)
- N1-C2-O3: 126.0
- N1-C2-N4: 116.0
- O3-C2-N4: 118.0
- C2-N4-C5: 131.0
- N4-C5-N6: 122.4
- N4-C5-C20: 119.3
- N6-C5-C20: 118.3
- C5-N6-N7: 119.9
- N6-N7-C8: 118.0
- N7-C8-N9: 114.8
- N7-C8-N19: 126.4
- N9-C8-N19: 118.8
- C8-N9-C10: 122.5
- N9-C10-C11: 121.3

**NC(=O)Nc1nnc(/N=C(\c2nnns2)[N+](=O)[O-])nc1F**

bond: length (Å)
- N1-C2: 1.345
- C2=O3: 1.211
- C2-N4: 1.413
- N4-C5: 1.365
- C5:N6: 1.319
- N6:N7: 1.344
- N7:C8: 1.309
- C8-N9: 1.408
- N9=C10: 1.253
- C10-C11: 1.472
- C11:N12: 1.315
- N12:N13: 1.349
- N13:N14: 1.284
- N14:S15: 1.661
- C10-N16: 1.501
- N16=O17: 1.227
- N16-O18: 1.206
- C8:N19: 1.349
- N19:C20: 1.281
- C20-F21: 1.321
- C20:C5: 1.422
- S15:C11: 1.692
- N1-H22: 1.002
- N1-H23: 1.007
- N4-H24: 1.007

angle: value (degrees)
- N1-C2-O3: 125.8
- N1-C2-N4: 116.0
- O3-C2-N4: 118.2
- C2-N4-C5: 130.9
- N4-C5-N6: 122.4
- N4-C5-C20: 119.2
- N6-C5-C20: 118.4
- C5-N6-N7: 119.5
- N6-N7-C8: 117.7
- N7-C8-N9: 117.1
- N7-C8-N19: 127.4
- N9-C8-N19: 115.4
- C8-N9-C10: 119.7
- N9-C10-C11: 129.4